Computed isomers (isolated molecules, 298.15 K)

C11H14N2 (±0.2 kcal/mol):

| isomer | relative enthalpy (kcal/mol) |
| --- | --- |
| CN(C)/C=C/C=C/c1ccncc1 | 0.0 |
| CN(C)/C=C/C=C\c1ccncc1 | 2.1 |
| CN(C)/C=C\C=C\c1ccncc1 | 4.5 |
| CN(C)/C=C\C=C/c1ccncc1 | 6.9 |

C10H14FNOSi (±0.2 kcal/mol):

| isomer | relative enthalpy (kcal/mol) |
| --- | --- |
| CO/C(Cc1ccc(F)cc1)=N/C[SiH3] | 0.0 |
| CO/C(Cc1ccc(F)cc1)=N\C[SiH3] | 3.9 |

C2H9NO2Si (±0.3 kcal/mol):

| isomer | relative enthalpy (kcal/mol) |
| --- | --- |
| NCCO[SiH2]O | 0.0 |
| NC(O)(O)C[SiH3] | 49.7 |
| N[C@](O)([SiH3])CO | 66.6 |

C6H11NO3S (±0.2 kcal/mol):

| isomer | relative enthalpy (kcal/mol) |
| --- | --- |
| C[S@](=O)[C@@H](O)[C@H](O)CCC#N | 0.0 |
| C[S@](=O)[C@H](O)[C@@H](O)CCC#N | 1.0 |
| C[S@](=O)[C@H](O)[C@H](O)CCC#N | 1.1 |
| C[S@](=O)[C@@H](O)[C@@H](O)CCC#N | 1.6 |

C6H11BrO2S (±0.2 kcal/mol):

| isomer | relative enthalpy (kcal/mol) |
| --- | --- |
| CS(=O)(=O)[C@H]1CC[C@H](Br)C1 | 0.0 |
| CS(=O)(=O)[C@H]1CC[C@@H](Br)C1 | 1.6 |

C12H13F3N2OS (±0.8 kcal/mol):

| isomer | relative enthalpy (kcal/mol) |
| --- | --- |
| Nc1ccccc1NC(=O)[C@]1(C(F)(F)F)CCSC1 | 0.0 |
| O=C(c1cccnn1)[C@H](C1CCSCC1)C(F)(F)F | 40.7 |

C15H23N3O2 (±0.3 kcal/mol):

| isomer | relative enthalpy (kcal/mol) |
| --- | --- |
| CCO/C=C/[C@H]1CCC[C@@H](NC(=O)Nc2ccc[nH]2)C1 | 0.0 |
| CCO/C=C\[C@H]1CCC[C@H](NC(=O)Nc2ccc[nH]2)C1 | 0.2 |
| CCO/C=C\[C@H]1CCC[C@@H](NC(=O)Nc2ccc[nH]2)C1 | 1.2 |

C6H12ClNO2 (±0.2 kcal/mol):

| isomer | relative enthalpy (kcal/mol) |
| --- | --- |
| OC[C@]1(Cl)CC[C@H](O)CN1 | 0.0 |
| OC[C@]1(Cl)CC[C@@H](O)CN1 | 1.2 |